Computed proton affinities (isolated molecules, 298.15 K, machine-learned potential, ±0.5 kcal/mol):

**CC1CC(=O)N(N)C1**

ion formed: atom | proton affinity (kcal/mol)
CC1CC(=[OH+])N(N)C1: O | 218.6
CC1CC(=O)N([NH3+])C1: N | 208.8

**CC(C)(C)CC=CC(N)=O**

CC(C)(C)CC=CC(N)=[OH+]: O | 214.7

**OC1CCC(S)CC1**

OC1CCC([SH2+])CC1: S | 196.1

**CP(C)c1ccc2cnoc2c1**

C[PH+](C)c1ccc2cnoc2c1: P | 226.0
CP(C)c1ccc2c[nH+]oc2c1: N | 210.6